Electron affinities of radicals, computed (isolated molecules, 298.15 K, from a machine-learned potential, ±0.02 eV):

| radical | anion | electron affinity (eV) |
| --- | --- | --- |
| [CH2]C(=O)OC(CC1CC1)C(=O)NCC(C)C | [CH2-]C(=O)OC(CC1CC1)C(=O)NCC(C)C | 2.233 |
| CC(=O)O[C](CC1CC1)C(=O)NCC(C)C | CC(=O)O[C-](CC1CC1)C(=O)NCC(C)C | 1.579 |
| CC(=O)OC(CC1CC1)C(=O)[N]CC(C)C | CC(=O)OC(CC1CC1)C(=O)[N-]CC(C)C | 2.938 |
| [CH2]C(=O)C1CC(CO)C(=O)O1 | [CH2-]C(=O)C1CC(CO)C(=O)O1 | 2.497 |
| CC(=O)[C]1CC(CO)C(=O)O1 | CC(=O)[C-]1CC(CO)C(=O)O1 | 2.057 |
| CC(=O)C1C[C](CO)C(=O)O1 | CC(=O)C1C[C-](CO)C(=O)O1 | 2.344 |
| CC(=O)C1CC(C[O])C(=O)O1 | CC(=O)C1CC(C[O-])C(=O)O1 | 2.833 |
| C=Cc1cccc([S])c1C=C | C=Cc1cccc([S-])c1C=C | 2.533 |